Torsional energies, calculated (gas phase, the rest relaxed at each angle, atoms numbered as in the SMILES, hydrogens last, ±0.1 kcal/mol)

C1CO[C@@H]([C@@H]2CO2)C1

O3-C4-C5-C6 angle (degrees): energy (kcal/mol)
0: 1.9
30: 1.5
60: 4.4
90: 6.6
120: 3.1
150: 0.5
180: 0.6
210: 2.6
240: 1.1
270: 0.0
300: 1.6
330: 3.4

S[C@@H]1CC[C@@H]1C1CC1

C4-C5-C6-C7 angle (degrees): energy (kcal/mol)
0: 1.8
30: 3.1
60: 1.7
90: 0.0
120: 0.8
150: 3.1
180: 4.7
210: 3.7
240: 4.2
270: 6.4
300: 2.8
330: 0.4

CCC1=CC(=O)C=CC1=O

C1-C2-C3-C4 angle (degrees): energy (kcal/mol)
0: 0.0
30: 1.0
60: 1.5
90: 0.4
120: 0.6
150: 3.6
180: 5.8
210: 3.6
240: 0.6
270: 0.4
300: 1.5
330: 1.0

C#CC[C@@H]1CCC1=O

C2-C3-C4-C5 angle (degrees): energy (kcal/mol)
0: 2.3
30: 0.5
60: 0.4
90: 3.6
120: 5.7
150: 3.4
180: 1.5
210: 2.4
240: 2.5
270: 0.6
300: 0.1
330: 1.9

CO[C@@H]1CN1

C1-O2-C3-C4 angle (degrees): energy (kcal/mol)
0: 2.6
30: 1.4
60: 2.2
90: 3.0
120: 1.1
150: 0.0
180: 2.0
210: 4.0
240: 3.1
270: 1.8
300: 2.8
330: 4.0

C#CC[C@@H](F)Cl

C2-C3-C4-F5 angle (degrees): energy (kcal/mol)
0: 5.5
30: 2.8
60: 0.0
90: 1.4
120: 3.2
150: 1.2
180: 0.1
210: 3.2
240: 5.6
270: 3.0
300: 1.0
330: 3.2